**Conformers (computed, gas phase, atoms numbered as in the SMILES, hydrogens last, from a machine-learned potential, ±0.4 kJ/mol)**

**CC(=O)N/C=C/[C@H]1C[C@H]1N(C)C**

{"conformer": "1", "shape": "C1-C2-N4-C5 -178°; C2-N4-C5-C6 -180°; C5-C6-C7-C8 143°; C8-C9-N10-C11 155°", "energy_above_the_lowest_kj_per_mol": 0.0}
{"conformer": "2", "shape": "C1-C2-N4-C5 -1°; C2-N4-C5-C6 -180°; C5-C6-C7-C8 143°; C8-C9-N10-C11 -83°", "energy_above_the_lowest_kj_per_mol": 6.1}
{"conformer": "3", "shape": "C1-C2-N4-C5 -178°; C2-N4-C5-C6 -180°; C5-C6-C7-C8 -2°; C8-C9-N10-C11 -82°", "energy_above_the_lowest_kj_per_mol": 9.4}

**FC(F)(F)CC(=S)CCl**

{"conformer": "1", "shape": "F1-C2-C5-C6 -175°; C2-C5-C6-S7 112°; C5-C6-C8-Cl9 -53°", "energy_above_the_lowest_kj_per_mol": 0.0}
{"conformer": "2", "shape": "F1-C2-C5-C6 68°; C2-C5-C6-S7 -66°; C5-C6-C8-Cl9 -54°", "energy_above_the_lowest_kj_per_mol": 9.7}
{"conformer": "3", "shape": "F1-C2-C5-C6 55°; C2-C5-C6-S7 -123°; C5-C6-C8-Cl9 -98°", "energy_above_the_lowest_kj_per_mol": 13.0}

**CCC(=O)/C=C/CCO**

{"conformer": "1", "shape": "C1-C2-C3-O4 -1°; C2-C3-C5-C6 175°; C5-C6-C7-C8 -107°; C6-C7-C8-O9 65°; C7-C8-O9-H21 -57°", "energy_above_the_lowest_kj_per_mol": 0.0}
{"conformer": "2", "shape": "C1-C2-C3-O4 -1°; C2-C3-C5-C6 -1°; C5-C6-C7-C8 -107°; C6-C7-C8-O9 66°; C7-C8-O9-H21 -53°", "energy_above_the_lowest_kj_per_mol": 0.8}
{"conformer": "3", "shape": "C1-C2-C3-O4 -1°; C2-C3-C5-C6 1°; C5-C6-C7-C8 -116°; C6-C7-C8-O9 -176°; C7-C8-O9-H21 -177°", "energy_above_the_lowest_kj_per_mol": 4.5}
{"conformer": "4", "shape": "C1-C2-C3-O4 1°; C2-C3-C5-C6 -1°; C5-C6-C7-C8 12°; C6-C7-C8-O9 68°; C7-C8-O9-H21 -59°", "energy_above_the_lowest_kj_per_mol": 4.6}
{"conformer": "5", "shape": "C1-C2-C3-O4 0°; C2-C3-C5-C6 -179°; C5-C6-C7-C8 124°; C6-C7-C8-O9 65°; C7-C8-O9-H21 -173°", "energy_above_the_lowest_kj_per_mol": 5.0}

**CCC(=O)/C=C\CCO**

{"conformer": "1", "shape": "C1-C2-C3-O4 -2°; C2-C3-C5-C6 -155°; C5-C6-C7-C8 -96°; C6-C7-C8-O9 59°; C7-C8-O9-H21 30°; hydrogen bond O9-H···O4 1.94 Å", "energy_above_the_lowest_kj_per_mol": 0.0}
{"conformer": "2", "shape": "C1-C2-C3-O4 -94°; C2-C3-C5-C6 158°; C5-C6-C7-C8 95°; C6-C7-C8-O9 -59°; C7-C8-O9-H21 -31°; hydrogen bond O9-H···O4 1.95 Å", "energy_above_the_lowest_kj_per_mol": 4.6}
{"conformer": "3", "shape": "C1-C2-C3-O4 0°; C2-C3-C5-C6 -166°; C5-C6-C7-C8 -86°; C6-C7-C8-O9 180°; C7-C8-O9-H21 -69°", "energy_above_the_lowest_kj_per_mol": 8.8}
{"conformer": "4", "shape": "C1-C2-C3-O4 0°; C2-C3-C5-C6 164°; C5-C6-C7-C8 93°; C6-C7-C8-O9 61°; C7-C8-O9-H21 -177°", "energy_above_the_lowest_kj_per_mol": 9.9}

**COC(=O)c1cocc1C#N**

{"conformer": "1", "shape": "C1-O2-C3-O4 0°; O2-C3-C5-C6 180°", "energy_above_the_lowest_kj_per_mol": 0.0}
{"conformer": "2", "shape": "C1-O2-C3-O4 0°; O2-C3-C5-C6 1°", "energy_above_the_lowest_kj_per_mol": 3.0}

**CP(C)CSCB(O)O**

{"conformer": "1", "shape": "C1-P2-C4-S5 77°; P2-C4-S5-C6 60°; C4-S5-C6-B7 -87°; S5-C6-B7-O8 -23°; C6-B7-O8-H20 7°", "energy_above_the_lowest_kj_per_mol": 0.0}
{"conformer": "2", "shape": "C1-P2-C4-S5 76°; P2-C4-S5-C6 -169°; C4-S5-C6-B7 69°; S5-C6-B7-O8 -161°; C6-B7-O8-H20 -177°", "energy_above_the_lowest_kj_per_mol": 0.9}
{"conformer": "3", "shape": "C1-P2-C4-S5 -175°; P2-C4-S5-C6 179°; C4-S5-C6-B7 163°; S5-C6-B7-O8 -29°; C6-B7-O8-H20 2°", "energy_above_the_lowest_kj_per_mol": 5.6}